# Geometry, calculated (gas phase, Å, at the energy minimum)

## C[Si](C)(CC(F)(F)F)NC[C@@]1(CO)S[C@H](OC(F)(F)F)O[C@]1(O)F, C10H16F7NO4SSi

Rotational constants (GHz): 0.304, 0.106, 0.092

40
C[Si](C)(CC(F)(F)F)NC[C@@]1(CO)S[C@H](OC(F)(F)F)O[C@]1(O)F C10H16F7NO4SSi
O 1.0847 0.1156 1.6262
H -2.7298 0.0229 2.7367
O -0.3255 -0.8761 3.0906
H 0.5286 3.5401 -0.7133
F -0.3473 1.2970 2.8456
H 2.0129 2.7421 -0.1952
H 0.3169 2.5733 -4.1301
H -1.0889 2.4159 -3.0806
C -0.1924 1.9039 -3.4351
F 0.3947 -3.2258 4.7667
C -1.3045 -0.0175 1.1162
C -2.6416 0.4268 1.7276
H -0.9868 1.8074 0.0867
H 0.1054 -0.6016 -1.1972
H 1.0086 0.2174 0.6471
F 0.1617 -4.7137 3.2426
N 0.1618 0.3598 -0.8812
H -0.5033 1.0198 -3.9909
C -0.5014 -3.8305 3.9939
C -0.1659 0.1436 2.1460
C 2.4869 0.6054 -2.5834
H 3.0884 0.3523 -1.7088
Si 0.9101 1.4643 -2.0053
F 1.5863 -1.5681 -2.7295
F -1.3562 -4.4831 4.7527
C -0.4334 -2.0970 2.4372
O -3.7323 0.0513 0.9152
H -3.8166 -0.9051 0.9731
H -2.6623 1.5138 1.7890
F 3.4859 -1.2290 -3.6828
S -1.3159 -1.8174 0.8518
F 1.6930 -0.4187 -4.5516
C 2.3186 -0.6459 -3.3871
O -1.2068 -2.9577 3.2367
H 0.5436 -2.5339 2.2391
H -1.9574 0.6452 -0.8069
C -1.0654 0.7517 -0.1866
H 1.9727 3.6631 -1.7030
C 1.4015 2.9879 -1.0640
H 3.0715 1.3005 -3.1883

## CN(c1ncccn1)c1n[nH]c2ccccc12, C12H11N5

Rotational constants (GHz): 0.954, 0.343, 0.275

28
CN(c1ncccn1)c1n[nH]c2ccccc12 C12H11N5
H 2.9688 1.7195 -3.6646
H 3.0306 -0.7793 -3.9648
H -3.7434 0.4053 1.4023
N -2.7721 0.2692 1.2022
C 1.5540 -1.0464 -2.4058
N 0.0143 1.4559 -0.4808
C 0.2683 -2.1513 2.4629
C -0.6612 -0.3875 1.1520
C -1.0025 -2.4023 3.0269
H -0.6788 3.2047 0.3727
C 2.3527 1.0637 -3.0622
C -1.9143 -0.6439 1.7308
N -2.1634 1.0986 0.3210
C 0.4508 -1.1560 1.5273
H 1.1072 -2.7586 2.7708
H -1.1074 -3.1967 3.7523
H -0.7376 3.2092 -1.3964
C 0.8107 0.8496 -1.4179
H 1.4189 -0.9758 1.0850
H 0.8190 3.3796 -0.5774
C -0.1545 2.9038 -0.5277
C -2.1099 -1.6605 2.6758
N 0.7602 -0.4889 -1.4991
H 1.5098 -2.1266 -2.4720
C 2.3926 -0.3113 -3.2325
H -3.0800 -1.8531 3.1108
C -0.9028 0.7160 0.2766
N 1.5702 1.6628 -2.1686

## CC(C)(C)/C=C(\Cc1ccccc1)C1CC1, C16H22

Rotational constants (GHz): 0.692, 0.353, 0.279

38
CC(C)(C)/C=C(\Cc1ccccc1)C1CC1 C16H22
H -0.0853 -2.2385 -2.7888
H -1.0168 -0.0513 -3.5091
C -1.3973 -0.0310 1.8116
H -2.9169 -1.1587 4.6273
H 0.5143 -2.1487 0.0144
H 3.0134 0.5533 -2.0323
C -2.2666 -1.1492 3.7640
C -2.2332 -0.0424 2.9237
H -1.7693 -2.8800 -2.4968
C 1.4501 2.0260 0.6894
H 0.7961 3.5032 -1.4958
H 2.3069 2.6316 0.9904
H 0.5487 2.6229 0.8312
C -1.6642 -0.6929 -2.9318
H 1.8064 2.6585 -2.6739
C 2.8918 0.8221 -0.9826
C -0.1353 -0.3162 -0.8343
C 1.6933 2.8942 -1.6148
C -0.5837 -1.1253 1.5210
C 1.5960 1.6149 -0.7794
H -1.3796 0.8304 1.1568
H -1.4826 -3.1152 4.1257
H 3.7494 1.4273 -0.6834
H -0.0098 -3.0936 2.1491
H 2.5530 3.4894 -1.3048
H -2.7089 -0.6395 -3.1964
H -2.1640 -1.0946 -0.8313
C -1.3221 -0.9332 -1.4941
H -0.1147 1.2884 -2.1250
H -2.8601 0.8137 3.1315
C 0.3889 0.8351 -1.2766
C -1.1080 -2.0272 -2.5111
H 1.3906 1.1715 1.3602
C -1.4608 -2.2470 3.4819
H 1.3352 -0.7529 0.6754
C -0.6301 -2.2332 2.3675
H 2.9089 -0.0963 -0.3988
C 0.3659 -1.1157 0.3403

## F/C=C/C=C\C=C\[C@@H]1CO1, C8H9FO

Rotational constants (GHz): 4.349, 0.364, 0.344

19
F/C=C/C=C\C=C\[C@@H]1CO1 C8H9FO
H -4.0012 1.3215 -0.5711
C 2.7423 -0.3389 0.4595
C 0.4012 -0.2240 1.3077
H 2.0922 -0.4375 2.5141
H 0.3273 -0.0828 -0.8719
C -3.5649 0.9014 -1.4690
O -3.5292 -0.5223 -1.5119
H 2.4654 -0.2436 -0.5809
C -0.2705 -0.0876 0.0322
F 4.9755 -0.4676 -0.1949
C 1.7322 -0.3366 1.4973
H -2.2317 0.0202 0.8019
C 4.0348 -0.4609 0.7582
H -1.6594 0.1536 -2.2533
C -1.6018 0.0343 -0.0812
H -0.2382 -0.2390 2.1821
C -2.2878 0.1887 -1.3702
H 4.4454 -0.5629 1.7521
H -3.8317 1.3838 -2.4005

## F\C=C/C=C/C=C\[C@@H]1CO1, C8H9FO

Rotational constants (GHz): 5.862, 0.368, 0.355

19
F\C=C/C=C/C=C\[C@@H]1CO1 C8H9FO
C 0.4005 0.3311 1.9184
C 1.5616 1.1500 1.5393
H 0.3220 0.4329 -0.8514
C -1.3549 -0.7017 -2.5926
C -0.4548 -0.1519 -0.3733
H -1.2843 -0.8202 1.4973
H 0.2674 0.1959 2.9848
H -2.1443 -1.3647 -0.6837
C -1.3641 -0.7746 -1.1488
F -3.2350 -2.0533 -2.8855
H -2.2475 -1.2691 -4.4636
C -2.2376 -1.3080 -3.3863
C 2.7713 1.1486 2.3685
O 1.8589 2.2401 2.4292
H -0.5851 -0.1216 -3.0830
H 3.7268 1.3716 1.9113
H 2.7974 0.5243 3.2531
H 1.6786 1.4061 0.4944
C -0.4769 -0.2356 1.0718

## CCCOC(=O)c1cccc(N(C)C)c1, C12H17NO2

Rotational constants (GHz): 1.515, 0.260, 0.228

32
CCCOC(=O)c1cccc(N(C)C)c1 C12H17NO2
H -0.5871 1.6149 3.4494
H -3.8072 -0.5508 0.8834
H -2.0356 -0.2442 -0.1607
C 3.9306 -2.0303 -2.3420
H -2.8902 2.6039 3.1111
C -1.5173 0.6672 1.7426
H 5.0043 -2.0556 -2.5186
C -1.2526 0.1492 0.4674
C 0.2230 -0.4481 -1.4002
C 1.1138 0.6240 0.6982
H -4.8282 0.4330 1.9183
H 3.5444 -3.0419 -2.4693
H -3.9562 1.1854 0.5682
H -2.4812 1.3027 4.2425
O 1.5108 -0.4809 -1.7752
C -3.8986 0.4247 1.3560
C 1.7462 -1.0103 -3.0908
H 1.2924 -1.9992 -3.1577
N -2.8004 0.6510 2.2737
O -0.6794 -0.8426 -2.0996
H 1.6649 1.5665 2.5417
C 0.8551 1.1576 1.9535
C 3.2409 -1.0663 -3.2962
H 2.1126 0.6044 0.2923
H 3.4183 -1.3684 -4.3302
H 3.6519 -0.0617 -3.1842
H 1.2562 -0.3644 -3.8182
H -4.1249 1.4503 3.6491
H 3.7635 -1.7362 -1.3075
C 0.0430 0.1238 -0.0381
C -3.0804 1.5551 3.3700
C -0.4324 1.1873 2.4713